## Computed conformers (isolated molecules, atoms numbered as in the SMILES, hydrogens last, ±0.004 eV)

### Cc1ccc([C@H](O)C(=O)Cc2ccccc2)cc1

{"conformer": "1", "shape": "C4-C5-C6-O7 -128°; C5-C6-O7-H25 -125°; C5-C6-C8-O9 123°; C6-C8-C10-C11 -62°; C8-C10-C11-C12 118°; hydrogen bond O7-H···O9 1.97 Å", "energy_above_the_lowest_ev": 0.000}
{"conformer": "2", "shape": "C4-C5-C6-O7 -126°; C5-C6-O7-H25 -126°; C5-C6-C8-O9 124°; C6-C8-C10-C11 -57°; C8-C10-C11-C12 -59°; hydrogen bond O7-H···O9 1.97 Å", "energy_above_the_lowest_ev": 0.002}
{"conformer": "3", "shape": "C4-C5-C6-O7 -139°; C5-C6-O7-H25 -127°; C5-C6-C8-O9 124°; C6-C8-C10-C11 -158°; C8-C10-C11-C12 -74°; hydrogen bond O7-H···O9 1.97 Å", "energy_above_the_lowest_ev": 0.059}
{"conformer": "4", "shape": "C4-C5-C6-O7 -137°; C5-C6-O7-H25 -124°; C5-C6-C8-O9 122°; C6-C8-C10-C11 -171°; C8-C10-C11-C12 -90°; hydrogen bond O7-H···O9 1.96 Å", "energy_above_the_lowest_ev": 0.062}
{"conformer": "5", "shape": "C4-C5-C6-O7 47°; C5-C6-O7-H25 -121°; C5-C6-C8-O9 118°; C6-C8-C10-C11 175°; C8-C10-C11-C12 82°; hydrogen bond O7-H···O9 1.96 Å", "energy_above_the_lowest_ev": 0.063}

### [SiH3]C=C=COc1ccccc1

{"conformer": "1", "shape": "C3-C4-O5-C6 -13°; C4-O5-C6-C7 117°", "energy_above_the_lowest_ev": 0.000}
{"conformer": "2", "shape": "C3-C4-O5-C6 -12°; C4-O5-C6-C7 118°", "energy_above_the_lowest_ev": 0.000}
{"conformer": "3", "shape": "C3-C4-O5-C6 139°; C4-O5-C6-C7 159°", "energy_above_the_lowest_ev": 0.008}
{"conformer": "4", "shape": "C3-C4-O5-C6 -140°; C4-O5-C6-C7 -161°", "energy_above_the_lowest_ev": 0.051}